**Bond strengths (computed, isolated molecules, 298.15 K, ±0.5 kcal/mol)**

CCC(=S)CC(=O)O:

bond: radicals formed | bond dissociation enthalpy (kcal/mol)
- C-C: [CH3] + [CH2]C(=S)CC(=O)O | 72.6
- C-C: [CH2]C(=S)CC + O=[C]O | 73.5
- C-C: CC[C]=S + [CH2]C(=O)O | 78.6
- C-H: C[CH]C(=S)CC(=O)O + [H] | 80.2
- C-H: CCC(=S)[CH]C(=O)O + [H] | 82.1
- C-C: [CH2]C + O=C(O)C[C]=S | 86.3
- C-H: [CH2]CC(=S)CC(=O)O + [H] | 102.4
- C-O: CCC(=S)C[C]=O + [OH] | 108.2
- O-H: CCC(=S)CC([O])=O + [H] | 110.5

NC(=O)CC(N)CCl:

- C-C: [CH2]C(N)=O + N[CH]CCl | 79.1
- C-C: N[CH]CC(N)=O + [CH2]Cl | 82.7
- C-Cl: [CH2]C(N)CC(N)=O + [Cl] | 86.1
- C-N: NC(=O)C[CH]CCl + [NH2] | 87.0
- C-H: N[C](CCl)CC(N)=O + [H] | 88.5
- C-C: N[C]=O + [CH2]C(N)CCl | 89.3
- C-H: NC(=O)[CH]C(N)CCl + [H] | 96.6
- C-H: NC(=O)CC(N)[CH]Cl + [H] | 98.4
- C-N: [NH2] + NC(CCl)C[C]=O | 100.3
- N-H: [NH]C(CCl)CC(N)=O + [H] | 102.0
- N-H: [NH]C(=O)CC(N)CCl + [H] | 113.8

CSCN(C)C(=O)CF:

- C-S: C[S] + [CH2]N(C)C(=O)CF | 67.4
- C-S: [CH3] + CN(C[S])C(=O)CF | 75.1
- C-C: CSCN(C)[C]=O + [CH2]F | 83.7
- C-N: [CH2]SC + C[N]C(=O)CF | 84.0
- C-N: CSC[N]C(=O)CF + [CH3] | 90.5
- C-N: C[N]CSC + O=[C]CF | 91.8
- C-H: CS[CH]N(C)C(=O)CF + [H] | 93.0
- C-H: [CH2]SCN(C)C(=O)CF + [H] | 94.4
- C-H: [CH2]N(CSC)C(=O)CF + [H] | 94.5
- C-H: CSCN(C)C(=O)[CH]F + [H] | 95.2
- C-F: [CH2]C(=O)N(C)CSC + [F] | 105.6

c1nc2c(s1)NCN2:

- N-H: c1nc2c(s1)[N]CN2 + [H] | 67.3
- N-H: c1nc2c(s1)NC[N]2 + [H] | 73.8
- C-H: [CH]1Nc2ncsc2N1 + [H] | 86.6
- C-H: [c]1nc2c(s1)NCN2 + [H] | 112.1

N#CCBr:

- C-Br: [CH2]C#N + [Br] | 58.0
- C-H: N#C[CH]Br + [H] | 91.7
- C-C: [C]#N + [CH2]Br | 114.4

C=CC1CCCCCC1:

- C-H: C=C[C]1CCCCCC1 + [H] | 80.2
- C-H: C=CC1C[CH]CCCC1 + [H] | 95.6
- C-H: C=CC1CC[CH]CCC1 + [H] | 96.0
- C-C: [CH]=C + [CH]1CCCCCC1 | 96.4
- C-H: C=CC1[CH]CCCCC1 + [H] | 96.5
- C-H: C=[C]C1CCCCCC1 + [H] | 107.5
- C-H: [CH]=CC1CCCCCC1 + [H] | 111.0